Electron affinities of radicals (computed, isolated molecules, 298.15 K, ±0.5 kcal/mol)

{"radical": "OB(O)[N]C(=S)NC(F)F", "anion": "OB(O)[N-]C(=S)NC(F)F", "electron_affinity_kcal_per_mol": 87.7}
{"radical": "OB(O)NC(=S)[N]C(F)F", "anion": "OB(O)NC(=S)[N-]C(F)F", "electron_affinity_kcal_per_mol": 95.0}
{"radical": "[O]B(O)NC(=S)NC(F)F", "anion": "[O-]B(O)NC(=S)NC(F)F", "electron_affinity_kcal_per_mol": 95.0}